# Computed tautomeric equilibria (isolated molecules, 298.15 K, ±1.2 to 3 kJ/mol)

| tautomer A | tautomer B | ΔH (A to B) (kJ/mol) | ΔG (A to B) (kJ/mol) |
| --- | --- | --- | --- |
| CCC(C=O)=CC=C(C)C | C=C(C)C=CC(C=O)CC | 20 | 21 |
| C=C(C)C=CC(=CO)CC | C=C(C)C=CC(C=O)CC | -14 | -16 |
| CC(C)=CC=C(C=O)CC(=O)O | C=C(C)C=CC(C=O)CC(=O)O | 28 | 26 |
| C=C(C)C=CC(=CO)CC(=O)O | C=C(C)C=CC(C=O)CC(=O)O | -12 | -17 |
| CC(C)=CC=C(C=O)C=C(O)O | C=C(C)C=CC(C=O)CC(=O)O | -45 | -50 |
| C=C(C)C=CC(C=C(O)O)=CO | C=C(C)C=CC(C=O)CC(=O)O | -105 | -108 |
| C=C(C)C=CC(=CO)c1ccc(C)cc1 | C=C(C)C=CC(C=O)c1ccc(C)cc1 | 3 | 1 |
| CC(C)=CC=C(C=O)c1ccc(C)cc1 | C=C(C)C=CC(C=O)c1ccc(C)cc1 | 37 | 37 |
| C=CC(Br)=CO | C=CC(Br)C=O | -2 | -6 |